**Calculated heats of reaction (isolated molecules, 298.15 K, machine-learned potential, ±0.7 kcal/mol)**

reaction,type,heat of reaction (kcal/mol),Gibbs energy of reaction (kcal/mol),log10 K
CC(C)(C)C1CCC(CO)C1 + C → CC(C)C + CC1CCC(CO)C1,exchange of groups with methane,3.4,1.0,-0.8
CC(C)(C)C1CCC(CO)C1 + ClCl → CC(C)(CCl)C1CCC(CO)C1 + Cl,chlorination of a saturated carbon,-29.0,-28.5,20.9